**Calculated bonds broken and formed (gas phase, 298.15 K, bond dissociation enthalpies in kJ/mol, machine-learned potential, ±2 kJ/mol)**

C#CCC(CC(F)F)N=O + hydrogen chloride (Cl) -> C#CCC(Cl)N=O + CC(F)F: ΔH 29.6 kJ/mol
  broken: C-C in C#CCC(CC(F)F)N=O 255.7, Cl-H in hydrogen chloride (Cl) 431.1
  formed: C-Cl in C#CCC(Cl)N=O 218.2, C-H in CC(F)F 439.0

CCC(C)CC[N+](=O)[O-] + bromine (BrBr) -> O=[N+]([O-])CBr + CCC(C)CBr: ΔH 6.4 kJ/mol
  broken: C-C in CCC(C)CC[N+](=O)[O-] 380.9, Br-Br in bromine (BrBr) 192.5
  formed: C-Br in O=[N+]([O-])CBr 265.3, C-Br in CCC(C)CBr 301.7

CP(C)C=COCc1ccc(F)cc1 + hydrogen ([H][H]) -> CPC + C=COCc1ccc(F)cc1: ΔH -5.0 kJ/mol
  broken: P-C in CP(C)C=COCc1ccc(F)cc1 366.6, H-H in hydrogen ([H][H]) 435.4
  formed: P-H in CPC 335.3, C-H in C=COCc1ccc(F)cc1 471.7